**Conformers of C[Si](C)(C)C1CCOCC1, calculated (gas phase, atoms numbered as in the SMILES, hydrogens last, machine-learned potential, ±0.4 kJ/mol)**

conformer: shape, ΔE (kJ/mol)
1: C1-Si2-C5-C6 -62°; Si2 on C5 equatorial, 0.00
2: C1-Si2-C5-C6 -67°, 22.43
3: C1-Si2-C5-C6 69°, 27.30
4: C1-Si2-C5-C6 -48°, 29.31